**Conformers, computed (isolated molecules, atoms numbered as in the SMILES, hydrogens last, from a machine-learned potential, ±0.1 kcal/mol)**

**O=C[C@@H](O)/C=C\C(=O)c1ccc(Cl)cc1**

conformer: shape | ΔE (kcal/mol)
- 1: O1-C2-C3-O4 -1°; C2-C3-O4-H18 -1°; C2-C3-C5-C6 86°; C5-C6-C7-O8 -23°; C6-C7-C9-C10 166°; hydrogen bond O4-H···O1 2.01 Å | 0.00
- 2: O1-C2-C3-O4 -155°; C2-C3-O4-H18 -168°; C2-C3-C5-C6 -172°; C5-C6-C7-O8 -3°; C6-C7-C9-C10 163°; hydrogen bond O4-H···O8 1.84 Å | 2.40

**O=C/C=C\[C@@H](O)B(O)O**

- 1: O1-C2-C3-C4 23°; C3-C4-C5-O6 152°; C4-C5-O6-H14 119°; C4-C5-B7-O8 71°; C5-B7-O8-H15 2°; hydrogen bond O6-H···O9 2.13 Å; hydrogen bond O8-H···O1 1.82 Å | 0.00
- 2: O1-C2-C3-C4 3°; C3-C4-C5-O6 179°; C4-C5-O6-H14 170°; C4-C5-B7-O8 -32°; C5-B7-O8-H15 -176° | 6.93
- 3: O1-C2-C3-C4 176°; C3-C4-C5-O6 154°; C4-C5-O6-H14 117°; C4-C5-B7-O8 67°; C5-B7-O8-H15 -179°; hydrogen bond O6-H···O9 2.15 Å | 8.91

16
O=C/C=C\[C@@H](O)B(O)O conformer 1, 0.00 kcal/mol
O 0.9923 1.2524 1.6873
C 1.8993 1.1641 0.8738
C 1.8578 0.3775 -0.3543
C 0.7295 0.0086 -0.9887
C -0.6906 0.2833 -0.6097
O -1.4759 0.3143 -1.7985
B -1.2329 -0.7835 0.4482
O -0.8242 -0.8243 1.7300
O -2.1700 -1.6546 -0.0231
H 2.8323 1.7184 1.0543
H 2.8145 0.1535 -0.8069
H 0.8254 -0.5309 -1.9241
H -0.7417 1.2657 -0.1259
H -2.1334 -0.3822 -1.7270
H -0.1912 -0.1103 1.9090
H -2.4911 -2.2519 0.6555

16
O=C/C=C\[C@@H](O)B(O)O conformer 2, 6.93 kcal/mol
O -1.8361 0.3679 0.4446
C -1.9821 -0.8253 0.2271
C -0.8747 -1.7556 0.0467
C 0.4046 -1.3604 0.1595
C 0.8581 0.0124 0.5079
O 2.2967 -0.0334 0.5288
B 0.3362 1.1369 -0.5021
O 0.1633 0.8189 -1.8101
O 0.2678 2.4533 -0.1366
H -2.9972 -1.2431 0.1524
H -1.1139 -2.7804 -0.1987
H 1.2015 -2.0745 -0.0101
H 0.4788 0.2477 1.5122
H 2.6297 0.8631 0.5963
H -0.0854 1.5872 -2.3286
H 0.2526 2.5852 0.8108

16
O=C/C=C\[C@@H](O)B(O)O conformer 3, 8.91 kcal/mol
O -2.3825 -0.0250 -2.6818
C -1.4219 -0.1685 -1.9540
C -0.4495 0.8991 -1.6993
C 0.5798 0.7956 -0.8454
C 0.9298 -0.3684 0.0421
O 2.3291 -0.3432 0.3129
B 0.0475 -0.3376 1.3611
O -1.2864 -0.5562 1.2365
O 0.7148 -0.0968 2.5254
H -1.2455 -1.1339 -1.4546
H -0.6058 1.8126 -2.2573
H 1.2524 1.6379 -0.7290
H 0.7082 -1.3034 -0.4800
H 2.4453 -0.2146 1.2567
H -1.8064 -0.5149 2.0394
H 0.1912 -0.0829 3.3272

**O=C/C=C\[C@@H](O)CCO**

- 1: O1-C2-C3-C4 12°; C3-C4-C5-O6 158°; C4-C5-O6-H14 168°; C4-C5-C7-C8 167°; C5-C7-C8-O9 60°; hydrogen bond O6-H···O9 1.97 Å | 0.00
- 2: O1-C2-C3-C4 -16°; C3-C4-C5-O6 65°; C4-C5-O6-H14 -69°; C4-C5-C7-C8 -70°; C5-C7-C8-O9 -75°; hydrogen bond O6-H···O1 1.89 Å; hydrogen bond O9-H···O6 1.97 Å | 0.23
- 3: O1-C2-C3-C4 21°; C3-C4-C5-O6 138°; C4-C5-O6-H14 176°; C4-C5-C7-C8 72°; C5-C7-C8-O9 66°; hydrogen bond O9-H···O1 1.94 Å | 0.46
- 4: O1-C2-C3-C4 0°; C3-C4-C5-O6 -38°; C4-C5-O6-H14 54°; C4-C5-C7-C8 171°; C5-C7-C8-O9 68°; hydrogen bond O6-H···O1 1.76 Å; hydrogen bond O9-H···O6 2.00 Å | 0.51
- 5: O1-C2-C3-C4 -18°; C3-C4-C5-O6 68°; C4-C5-O6-H14 -68°; C4-C5-C7-C8 -174°; C5-C7-C8-O9 -51°; hydrogen bond O6-H···O1 1.94 Å | 1.07

19
O=C/C=C\[C@@H](O)CCO conformer 1, 0.00 kcal/mol
O -1.2859 -0.3352 2.0406
C -2.2402 -0.7902 1.4402
C -2.3072 -0.9845 -0.0140
C -1.2551 -0.8941 -0.8430
C 0.1538 -0.5604 -0.4700
O 0.9678 -1.0836 -1.5085
C 0.3468 0.9505 -0.3090
C 1.6537 1.2858 0.3734
O 2.7261 0.7702 -0.4228
H -3.1421 -1.0957 1.9964
H -3.2756 -1.2574 -0.4126
H -1.4007 -1.0885 -1.8992
H 0.3941 -1.0366 0.4860
H 1.8472 -0.7130 -1.3740
H 0.3057 1.4143 -1.2963
H -0.4605 1.3547 0.3004
H 1.7567 2.3673 0.4829
H 1.6693 0.8306 1.3667
H 3.5461 0.8657 0.0628

19
O=C/C=C\[C@@H](O)CCO conformer 2, 0.23 kcal/mol
O 1.0420 2.8217 -0.0324
C 0.0832 2.9060 -0.7788
C -0.8582 1.8191 -1.0767
C -0.6415 0.5192 -0.8165
C 0.5940 -0.0677 -0.1695
O 0.7361 0.3791 1.1729
C 0.5485 -1.5880 -0.1538
C -0.4876 -2.1592 0.8062
O -0.0928 -2.0611 2.1585
H -0.1200 3.8601 -1.2881
H -1.7696 2.1160 -1.5793
H -1.4134 -0.1798 -1.1181
H 1.4626 0.2596 -0.7514
H 0.9476 1.3208 1.1138
H 1.5283 -1.9708 0.1318
H 0.3404 -1.9346 -1.1692
H -0.6248 -3.2203 0.6045
H -1.4582 -1.6713 0.6518
H 0.1835 -1.1488 2.2942

19
O=C/C=C\[C@@H](O)CCO conformer 3, 0.46 kcal/mol
O -1.8600 0.3955 1.3287
C -1.7622 -0.8024 1.5139
C -0.7332 -1.6828 0.9443
C 0.4632 -1.2937 0.4801
C 1.0119 0.0915 0.3766
O 2.3677 -0.0280 0.8041
C 0.9476 0.5996 -1.0638
C -0.4541 0.9196 -1.5572
O -1.0237 2.0184 -0.8760
H -2.4911 -1.3067 2.1676
H -0.9603 -2.7406 0.9853
H 1.1569 -2.0571 0.1445
H 0.4663 0.7716 1.0317
H 2.7862 0.8281 0.6914
H 1.5422 1.5149 -1.1219
H 1.4156 -0.1412 -1.7172
H -0.4040 1.1941 -2.6099
H -1.0962 0.0368 -1.4786
H -1.3728 1.6826 -0.0438

19
O=C/C=C\[C@@H](O)CCO conformer 4, 0.51 kcal/mol
O -2.5232 -0.2177 -0.4899
C -2.6635 0.7088 0.2876
C -1.6395 1.2634 1.1833
C -0.3606 0.8735 1.3314
C 0.4067 -0.2389 0.6694
O -0.3288 -1.4288 0.4654
C 1.0511 0.2771 -0.6224
C 2.0230 -0.7290 -1.2214
O 1.3869 -1.8872 -1.7183
H -3.6360 1.2210 0.3346
H -1.9754 2.1160 1.7599
H 0.2388 1.4746 2.0071
H 1.2086 -0.5205 1.3558
H -1.1316 -1.1856 -0.0268
H 0.2640 0.5092 -1.3434
H 1.5890 1.2041 -0.4057
H 2.5458 -0.2777 -2.0633
H 2.7763 -0.9911 -0.4679
H 0.7685 -2.1713 -1.0355

**O=C/C=C\[C@@H](O)Cc1ccccc1**

- 1: O1-C2-C3-C4 10°; C3-C4-C5-O6 157°; C4-C5-O6-H18 177°; C4-C5-C7-C8 179°; C5-C7-C8-C9 99° | 0.00
- 2: O1-C2-C3-C4 -16°; C3-C4-C5-O6 69°; C4-C5-O6-H18 -71°; C4-C5-C7-C8 61°; C5-C7-C8-C9 71°; hydrogen bond O6-H···O1 1.97 Å | 0.83
- 3: O1-C2-C3-C4 176°; C3-C4-C5-O6 151°; C4-C5-O6-H18 176°; C4-C5-C7-C8 -177°; C5-C7-C8-C9 -81° | 1.25
- 4: O1-C2-C3-C4 -17°; C3-C4-C5-O6 71°; C4-C5-O6-H18 -71°; C4-C5-C7-C8 -54°; C5-C7-C8-C9 110°; hydrogen bond O6-H···O1 1.98 Å | 1.29
- 5: O1-C2-C3-C4 13°; C3-C4-C5-O6 149°; C4-C5-O6-H18 74°; C4-C5-C7-C8 -62°; C5-C7-C8-C9 89° | 1.57

**O=C/C=C\[C@@H](O)c1ccc([N+](=O)[O-])cc1**

- 1: O1-C2-C3-C4 -19°; C3-C4-C5-O6 72°; C4-C5-O6-H20 -72°; C4-C5-C7-C8 60°; C9-C10-N11-O12 -180°; hydrogen bond O6-H···O1 1.98 Å | 0.00
- 2: O1-C2-C3-C4 16°; C3-C4-C5-O6 143°; C4-C5-O6-H20 -179°; C4-C5-C7-C8 101°; C9-C10-N11-O12 -180° | 0.65
- 3: O1-C2-C3-C4 -2°; C3-C4-C5-O6 -35°; C4-C5-O6-H20 50°; C4-C5-C7-C8 76°; C9-C10-N11-O12 0°; hydrogen bond O6-H···O1 1.76 Å | 1.37
- 4: O1-C2-C3-C4 10°; C3-C4-C5-O6 -49°; C4-C5-O6-H20 58°; C4-C5-C7-C8 -126°; C9-C10-N11-O12 180°; hydrogen bond O6-H···O1 1.79 Å | 1.49
- 5: O1-C2-C3-C4 179°; C3-C4-C5-O6 124°; C4-C5-O6-H20 -58°; C4-C5-C7-C8 68°; C9-C10-N11-O12 180° | 1.92

**O=C/C=C\[C@@H](O)c1ccncc1**

- 1: O1-C2-C3-C4 -18°; C3-C4-C5-O6 72°; C4-C5-O6-H17 -72°; C4-C5-C7-C8 59°; hydrogen bond O6-H···O1 1.99 Å | 0.00
- 2: O1-C2-C3-C4 15°; C3-C4-C5-O6 143°; C4-C5-O6-H17 179°; C4-C5-C7-C8 98° | 0.79
- 3: O1-C2-C3-C4 19°; C3-C4-C5-O6 136°; C4-C5-O6-H17 -68°; C4-C5-C7-C8 83° | 1.21
- 4: O1-C2-C3-C4 6°; C3-C4-C5-O6 -44°; C4-C5-O6-H17 55°; C4-C5-C7-C8 -114°; hydrogen bond O6-H···O1 1.78 Å | 1.38